Calculated bond dissociation enthalpies (isolated molecules, 298.15 K, some bonds left out, machine-learned potential, ±0.5 kcal/mol)

Fc1cncc(N=Nc2nc3nccnc3o2)n1

bond	radicals formed	bond dissociation enthalpy (kcal/mol)
C-F	[F] (fluorine atom) + [c]1cncc(N=Nc2nc3nccnc3o2)n1	124.4
C-N	Fc1cnc[c]n1 + [N]=Nc1nc2nccnc2o1	68.5
C-N	[N]=Nc1cncc(F)n1 + [c]1nc2nccnc2o1	73.2
C-H	Fc1[c]ncc(N=Nc2nc3nccnc3o2)n1 + [H] (hydrogen atom)	108.9
C-H	Fc1cn[c]c(N=Nc2nc3nccnc3o2)n1 + [H] (hydrogen atom)	111.2
C-H	Fc1cncc(N=Nc2nc3n[c]cnc3o2)n1 + [H] (hydrogen atom)	109.4
C-H	Fc1cncc(N=Nc2nc3nc[c]nc3o2)n1 + [H] (hydrogen atom)	109.9

Fc1cnn[nH]1

bond	radicals formed	bond dissociation enthalpy (kcal/mol)
C-F	[F] (fluorine atom) + [c]1cnn[nH]1	126.8
C-H	Fc1[c]nn[nH]1 + [H] (hydrogen atom)	121.1
N-H	FC1=CN=N[N]1 + [H] (hydrogen atom)	100.1

Fc1cnnc(C(F)(F)F)c1F

bond	radicals formed	bond dissociation enthalpy (kcal/mol)
C-F	[F] (fluorine atom) + Fc1[c]cnnc1C(F)(F)F	122.1
C-C	Fc1[c]nncc1F + F[C](F)F	101.1
C-F	F[C](F)c1nncc(F)c1F + [F] (fluorine atom)	118.4
C-F	Fc1[c]c(C(F)(F)F)nnc1 + [F] (fluorine atom)	120.6
C-H	Fc1[c]nnc(C(F)(F)F)c1F + [H] (hydrogen atom)	110.7

Fc1cnncn1

bond	radicals formed	bond dissociation enthalpy (kcal/mol)
C-F	[F] (fluorine atom) + [c]1cnncn1	123.6
C-H	Fc1[c]nncn1 + [H] (hydrogen atom)	109.8
C-H	Fc1cnn[c]n1 + [H] (hydrogen atom)	111.0

Fc1cnnnc1

bond	radicals formed	bond dissociation enthalpy (kcal/mol)
C-F	[F] (fluorine atom) + [c]1cnnnc1	122.2
C-H	Fc1[c]nnnc1 + [H] (hydrogen atom)	108.2

Fc1cnon1

bond	radicals formed	bond dissociation enthalpy (kcal/mol)
C-F	[F] (fluorine atom) + [c]1cnon1	127.1
C-H	Fc1[c]non1 + [H] (hydrogen atom)	121.0

Fc1n[nH]c(C(F)F)n1

bond	radicals formed	bond dissociation enthalpy (kcal/mol)
C-F	[F] (fluorine atom) + FC(F)c1n[c]n[nH]1	131.9
C-C	Fc1n[c][nH]n1 + F[CH]F	110.0
C-F	F[CH]c1nc(F)n[nH]1 + [F] (fluorine atom)	107.1
N-H	FC1=N[N]C(C(F)F)=N1 + [H] (hydrogen atom)	107.7

Fc1n[nH]c2c1SCC2

bond	radicals formed	bond dissociation enthalpy (kcal/mol)
C-F	[F] (fluorine atom) + [c]1n[nH]c2c1SCC2	128.9
N-H	FC1=N[N]C2=C1SCC2 + [H] (hydrogen atom)	92.8
C-H	Fc1n[nH]c2c1S[CH]C2 + [H] (hydrogen atom)	90.5
C-H	Fc1n[nH]c2c1SC[CH]2 + [H] (hydrogen atom)	83.8